**Enthalpies of isomers of C7H5N3O2 (computed, isolated molecules, 298.15 K, ±2 kJ/mol)**

isomer: ΔH relative to the lowest isomer listed (kJ/mol)
N#CC[C@H]1C(=O)NC(=O)[C@@H]1C#N: 0
CC(=O)Oc1ncc(C#N)cn1: 44
CC(=O)Oc1cnc(C#N)cn1: 73
CC(=O)Oc1cnc(C#N)nc1: 80
COC(=O)c1cnc(C#N)cn1: 98
COC(=O)c1ccc(C#N)nn1: 173
N#Cc1ccc(N[N+](=O)[O-])cc1: 360
C#Cc1nncc(O)c1/C=N/O: 435